Calculated reaction enthalpies from bond strengths (isolated molecules, 298.15 K, bond dissociation enthalpies in kcal/mol, ±0.5 kcal/mol):

CCOc1cncnn1 + methane, C → CCOC + c1cnncn1
Broken: O-C in CCOc1cncnn1 105.6, C-H in methane, C 104.7
Formed: O-C in CCOC 83.7, C-H in c1cnncn1 109.0
ΔH = 210.3 - 192.7 = 17.6 kcal/mol